Bond strengths (calculated, isolated molecules, 298.15 K, some bonds left out, ±1.9 kJ/mol):

CC(=O)C1C=C1:

bond	radicals formed	bond dissociation enthalpy (kJ/mol)
C-C	methyl radical, [CH3] + O=[C]C1C=C1	353
C-C	acetyl radical, C[C]=O + [CH]1C=C1	362
C-H	[CH2]C(=O)C1C=C1 + hydrogen atom, [H]	403
C-H	CC(=O)C1[C]=C1 + hydrogen atom, [H]	458

CC1CCCC(N)N1:

bond	radicals formed	bond dissociation enthalpy (kJ/mol)
C-C	methyl radical, [CH3] + NC1CCC[CH]N1	350
C-N	CC1CCC[CH]N1 + amino radical, [NH2]	348
C-H	[CH2]C1CCCC(N)N1 + hydrogen atom, [H]	428
C-H	C[C]1CCCC(N)N1 + hydrogen atom, [H]	381
C-H	CC1[CH]CCC(N)N1 + hydrogen atom, [H]	422
C-H	CC1C[CH]CC(N)N1 + hydrogen atom, [H]	414
C-H	CC1CC[CH]C(N)N1 + hydrogen atom, [H]	421
C-H	CC1CCC[C](N)N1 + hydrogen atom, [H]	380
N-H	CC1CCCC([NH])N1 + hydrogen atom, [H]	425
N-H	CC1CCCC(N)[N]1 + hydrogen atom, [H]	398

O=C(OCF)C(O)c1ccccc1:

bond	radicals formed	bond dissociation enthalpy (kJ/mol)
C-O	O=[C]C(O)c1ccccc1 + [O]CF	401
C-F	[CH2]OC(=O)C(O)c1ccccc1 + fluorine atom, [F]	481
C-C	O=[C]OCF + O[CH]c1ccccc1	325
C-O	O=C([CH]c1ccccc1)OCF + hydroxyl radical, [OH]	330
C-C	O=C([CH]O)OCF + phenyl radical, [c]1ccccc1	364
C-H	O=C(O[CH]F)C(O)c1ccccc1 + hydrogen atom, [H]	427
C-H	O=C(OCF)[C](O)c1ccccc1 + hydrogen atom, [H]	319
O-H	[O]C(C(=O)OCF)c1ccccc1 + hydrogen atom, [H]	461
C-H	O=C(OCF)C(O)c1[c]cccc1 + hydrogen atom, [H]	473
C-H	O=C(OCF)C(O)c1c[c]ccc1 + hydrogen atom, [H]	472
C-H	O=C(OCF)C(O)c1cc[c]cc1 + hydrogen atom, [H]	473